Electron affinities of radicals (computed, isolated molecules, 298.15 K, ±0.5 kcal/mol)

radical	anion	electron affinity (kcal/mol)
CC([CH]C(N)=O)CC1CC1	CC([CH-]C(N)=O)CC1CC1	35.7
C[Si](C)(C)c1cc2ccnnc2cc1[NH]	C[Si](C)(C)c1cc2ccnnc2cc1[NH-]	56.7
CC(CC([NH])=O)CC1CC1	CC(CC([NH-])=O)CC1CC1	67.3
FC(F)(F)c1ccc2c(c1)[N]C(Cl)=N2	FC(F)(F)c1ccc2nc(Cl)[n-]c2c1	90.3